**Electron affinities of radicals, calculated (isolated molecules, 298.15 K, ±0.6 kcal/mol)**

{"radical": "COC1=Cc2cccc(C3CC3)c2[N]1", "anion": "COc1cc2cccc(C3CC3)c2[n-]1", "electron_affinity_kcal_per_mol": 52.2}
{"radical": "COC1=Cc2cccc(Cc3ccccc3)c2[N]1", "anion": "COc1cc2cccc(Cc3ccccc3)c2[n-]1", "electron_affinity_kcal_per_mol": 55.6}
{"radical": "COC1=Cc2cccc(F)c2[N]1", "anion": "COc1cc2cccc(F)c2[n-]1", "electron_affinity_kcal_per_mol": 57.0}
{"radical": "COC1=Cc2cccc(N(C)C)c2[N]1", "anion": "COc1cc2cccc(N(C)C)c2[n-]1", "electron_affinity_kcal_per_mol": 52.9}
{"radical": "COc1cc2cccc([N]C(C)=O)c2[nH]1", "anion": "COc1cc2cccc([N-]C(C)=O)c2[nH]1", "electron_affinity_kcal_per_mol": 62.3}
{"radical": "[CH2]C(=O)Nc1cccc2cc(OC)[nH]c12", "anion": "[CH2-]C(=O)Nc1cccc2cc(OC)[nH]c12", "electron_affinity_kcal_per_mol": 52.9}
{"radical": "COC1=Cc2cccc(NC(C)=O)c2[N]1", "anion": "COc1cc2cccc(NC(C)=O)c2[n-]1", "electron_affinity_kcal_per_mol": 58.3}
{"radical": "COC1=Cc2cccc(SC)c2[N]1", "anion": "COc1cc2cccc(SC)c2[n-]1", "electron_affinity_kcal_per_mol": 57.4}
{"radical": "COC1=Cc2cccc([N+](=O)[O-])c2[N]1", "anion": "COc1cc2cccc([N+](=O)[O-])c2[n-]1", "electron_affinity_kcal_per_mol": 67.2}
{"radical": "COC1=Cc2ccccc2[N]1", "anion": "COc1cc2ccccc2[n-]1", "electron_affinity_kcal_per_mol": 52.1}